# Computed enthalpies of isomers (gas phase, 298.15 K)

## C7H14ClN (±0.4 kcal/mol)

{"isomer": "N[C@H](CCl)CC1CCC1", "delta_h_relative_to_the_lowest_isomer_listed_kcal_per_mol": 0.0}
{"isomer": "CC(C)(C)[C@H]1N[C@@H]1CCl", "delta_h_relative_to_the_lowest_isomer_listed_kcal_per_mol": 1.7}

## C5H7NO2S (±0.19 kcal/mol)

{"isomer": "C/C(C#N)=C\\S(C)(=O)=O", "delta_h_relative_to_the_lowest_isomer_listed_kcal_per_mol": 0.0}
{"isomer": "C/C(C#N)=C/S(C)(=O)=O", "delta_h_relative_to_the_lowest_isomer_listed_kcal_per_mol": 0.3}

## C8H15NO (±0.2 kcal/mol)

{"isomer": "CC[C@H]1CN[C@@H](C(C)=O)C1", "delta_h_relative_to_the_lowest_isomer_listed_kcal_per_mol": 0.0}
{"isomer": "CC[C@H]1CN[C@H](C(C)=O)C1", "delta_h_relative_to_the_lowest_isomer_listed_kcal_per_mol": 0.0}

## C9H18OSi (±0.5 kcal/mol)

{"isomer": "C=CCOC/C=C/[Si](C)(C)C", "delta_h_relative_to_the_lowest_isomer_listed_kcal_per_mol": 0.0}
{"isomer": "C=CCO[C@H](C=C)[Si](C)(C)C", "delta_h_relative_to_the_lowest_isomer_listed_kcal_per_mol": 1.4}
{"isomer": "C=C[C@H]([SiH3])OC/C=C/C(C)C", "delta_h_relative_to_the_lowest_isomer_listed_kcal_per_mol": 29.8}

## C4H2F2N4OS (±0.5 kcal/mol)

{"isomer": "N#C[C@H](Sc1nnno1)C(F)F", "delta_h_relative_to_the_lowest_isomer_listed_kcal_per_mol": 0.0}
{"isomer": "ONC(F)(F)C#Cc1nnns1", "delta_h_relative_to_the_lowest_isomer_listed_kcal_per_mol": 45.1}

## C12H15NO2 (±0.2 kcal/mol)

{"isomer": "C=C[C@H](N/C=C\\Oc1ccccc1)OC", "delta_h_relative_to_the_lowest_isomer_listed_kcal_per_mol": 0.0}
{"isomer": "C=C[C@H](N/C=C/Oc1ccccc1)OC", "delta_h_relative_to_the_lowest_isomer_listed_kcal_per_mol": 2.7}